Tautomers (computed, isolated molecules, 298.15 K, ±0.5 kcal/mol)

| tautomer A | tautomer B | ΔH (A to B) (kcal/mol) | ΔG (A to B) (kcal/mol) | B at equilibrium (%) |
| --- | --- | --- | --- | --- |
| C=C(C)C1=CC(=CC(C)=O)NO1 | C=C(C)c1cc(CC(C)=O)no1 | -14.4 | -14.8 | >99 |
| C=C(O)C=C1C=C(C(=C)C)ON1 | C=C(C)c1cc(CC(C)=O)no1 | -33.6 | -34.5 | >99 |
| C=C(O)Cc1cc(C(=C)C)on1 | C=C(C)c1cc(CC(C)=O)no1 | -10.9 | -11.8 | >99 |
| C=C(C)c1cc(C=C(C)O)no1 | C=C(C)c1cc(CC(C)=O)no1 | -0.7 | -1.8 | 96 |